## Enthalpies of homolysis, calculated (gas phase, 298.15 K, some bonds left out, from a machine-learned potential, ±0.5 kcal/mol)

### NC1CNc2nnoc21

bond,radicals formed,enthalpy of homolysis (kcal/mol)
C-N,[NH2] + [CH]1CNc2nnoc21,65.7
N-H,[NH]C1CNc2nnoc21 + [H],102.4
C-H,N[C]1CNc2nnoc21 + [H],74.9
C-H,NC1[CH]Nc2nnoc21 + [H],92.3

### C=CC1CN(C(F)(F)F)CCO1

bond,radicals formed,enthalpy of homolysis (kcal/mol)
C-C,[CH]=C + FC(F)(F)N1C[CH]OCC1,99.4
C-N,C=CC1C[N]CCO1 + F[C](F)F,96.5
C-F,C=CC1CN([C](F)F)CCO1 + [F],125.2
C-H,[CH]=CC1CN(C(F)(F)F)CCO1 + [H],111.5
C-H,C=[C]C1CN(C(F)(F)F)CCO1 + [H],109.9
C-H,C=C[C]1CN(C(F)(F)F)CCO1 + [H],83.4
C-H,C=CC1[CH]N(C(F)(F)F)CCO1 + [H],96.8
C-H,C=CC1CN(C(F)(F)F)[CH]CO1 + [H],96.4
C-H,C=CC1CN(C(F)(F)F)C[CH]O1 + [H],99.6

### CCC=NCC

bond,radicals formed,enthalpy of homolysis (kcal/mol)
C-C,[CH3] + [CH2]C=NCC,78.9
C-C,[CH2]C + [CH]=NCC,89.6
C-N,CCC=[N] + [CH2]C,74.9
C-C,[CH2]N=CCC + [CH3],79.0
C-H,[CH2]CC=NCC + [H],102.2
C-H,C[CH]C=NCC + [H],87.2
C-H,CC[C]=NCC + [H],96.7
C-H,C[CH]N=CCC + [H],86.4
C-H,[CH2]CN=CCC + [H],102.1